## Electron affinities of radicals (calculated, gas phase, 298.15 K, machine-learned potential, ±0.6 kcal/mol)

radical	anion	electron affinity (kcal/mol)
[CH2]C(=O)C(N)C(CSc1ncc[nH]1)c1conn1	[CH2-]C(=O)C(N)C(CSc1ncc[nH]1)c1conn1	67.4
CC(=O)[C](N)C(CSc1ncc[nH]1)c1conn1	CC(=O)[C-](N)C(CSc1ncc[nH]1)c1conn1	55.1
CC(=O)C([NH])C(CSc1ncc[nH]1)c1conn1	CC(=O)C([NH-])C(CSc1ncc[nH]1)c1conn1	46.4
CC(=O)C(N)C(CSC1=NC=C[N]1)c1conn1	CC(=O)C(N)C(CSc1ncc[n-]1)c1conn1	70.6
[CH2]C(=O)NC1CC(=O)N(C2CC2)C1	[CH2-]C(=O)NC1CC(=O)N(C2CC2)C1	43.9
CC(=O)[N]C1CC(=O)N(C2CC2)C1	CC(=O)[N-]C1CC(=O)N(C2CC2)C1	71.8
CC(=O)NC1[CH]C(=O)N(C2CC2)C1	CC(=O)NC1[CH-]C(=O)N(C2CC2)C1	48.4
CC(C)C[C](C=O)N=O	CC(C)C[C-](C=O)N=O	51.5
[O]N=C(C[SiH3])c1ccc(C(F)(F)F)cc1	[O-]N=C(C[SiH3])c1ccc(C(F)(F)F)cc1	56.4